Bond dissociation enthalpies (calculated, gas phase, 298.15 K, some bonds left out, machine-learned potential, ±2 kJ/mol):

COc1cccc(C(=O)NCC=O)c1

bond: radicals formed; bond dissociation enthalpy (kJ/mol)
C-O: [CH3] + [O]c1cccc(C(=O)NCC=O)c1; 277.9
C-O: C[O] + O=CCNC(=O)c1c[c]ccc1; 429.3
C-C: COc1c[c]ccc1 + O=[C]NCC=O; 429.5
C-N: COc1cccc([C]=O)c1 + [NH]CC=O; 408.0
C-N: COc1cccc(C([NH])=O)c1 + [CH2]C=O; 370.2
C-C: [CH2]NC(=O)c1cccc(OC)c1 + [CH]=O; 324.3
C-H: [CH2]Oc1cccc(C(=O)NCC=O)c1 + [H]; 412.3
C-H: COc1[c]ccc(C(=O)NCC=O)c1 + [H]; 475.1
C-H: COc1c[c]cc(C(=O)NCC=O)c1 + [H]; 472.3
C-H: COc1cc[c]c(C(=O)NCC=O)c1 + [H]; 469.3
N-H: COc1cccc(C(=O)[N]CC=O)c1 + [H]; 455.1
C-H: COc1cccc(C(=O)N[CH]C=O)c1 + [H]; 332.6
C-H: COc1cccc(C(=O)NC[C]=O)c1 + [H]; 382.0
C-H: COc1[c]c(C(=O)NCC=O)ccc1 + [H]; 467.7

CC(=O)NCC(CCC#N)C(C)C

C-C: [CH3] + CC(C)C(CCC#N)CN[C]=O; 375.4
C-N: C[C]=O + CC(C)C(C[NH])CCC#N; 409.6
C-N: CC([NH])=O + [CH2]C(CCC#N)C(C)C; 403.0
C-C: [CH2]NC(C)=O + CC(C)[CH]CCC#N; 346.3
C-C: CC(=O)NC[CH]C(C)C + [CH2]CC#N; 374.6
C-C: [CH2]C(CNC(C)=O)C(C)C + [CH2]C#N; 351.1
C-C: [CH2]CC(CNC(C)=O)C(C)C + [C]#N; 513.6
C-C: CC(=O)NC[CH]CCC#N + C[CH]C; 355.9
C-C: C[CH]C(CCC#N)CNC(C)=O + [CH3]; 360.8
C-H: [CH2]C(=O)NCC(CCC#N)C(C)C + [H]; 409.7
N-H: CC(=O)[N]CC(CCC#N)C(C)C + [H]; 454.6
C-H: CC(=O)N[CH]C(CCC#N)C(C)C + [H]; 383.0
C-H: CC(=O)NC[C](CCC#N)C(C)C + [H]; 399.6
C-H: CC(=O)NCC([CH]CC#N)C(C)C + [H]; 417.0
C-H: CC(=O)NCC(C[CH]C#N)C(C)C + [H]; 385.7
C-H: C[C](C)C(CCC#N)CNC(C)=O + [H]; 399.0
C-H: [CH2]C(C)C(CCC#N)CNC(C)=O + [H]; 420.8

C=CC(F)OC=N

C-C: [CH]=C + N=CO[CH]F; 431.7
C-F: C=C[CH]OC=N + [F]; 423.0
C-O: C=C[CH]F + N=C[O]; 298.0
C-O: C=CC([O])F + [CH]=N; 395.9
C-H: [CH]=CC(F)OC=N + [H]; 467.8
C-H: C=[C]C(F)OC=N + [H]; 467.2
C-H: C=C[C](F)OC=N + [H]; 378.2
C-H: C=CC(F)O[C]=N + [H]; 426.1
N-H: C=CC(F)OC=[N] + [H]; 415.5

C=CC(NC(C)=O)OC(=O)CC(=O)O

C-C: [CH]=C + CC(=O)N[CH]OC(=O)CC(=O)O; 413.6
C-N: C=C[CH]OC(=O)CC(=O)O + CC([NH])=O; 346.3
C-N: C=CC([NH])OC(=O)CC(=O)O + C[C]=O; 404.5
C-C: C=CC(N[C]=O)OC(=O)CC(=O)O + [CH3]; 373.5
C-O: C=C[CH]NC(C)=O + [O]C(=O)CC(=O)O; 306.6
C-O: C=CC([O])NC(C)=O + O=[C]CC(=O)O; 419.5
C-C: C=CC(NC(C)=O)O[C]=O + [CH2]C(=O)O; 361.7
C-C: [CH2]C(=O)OC(C=C)NC(C)=O + O=[C]O; 360.5
C-O: C=CC(NC(C)=O)OC(=O)C[C]=O + [OH]; 460.6
C-H: [CH]=CC(NC(C)=O)OC(=O)CC(=O)O + [H]; 467.9
C-H: C=[C]C(NC(C)=O)OC(=O)CC(=O)O + [H]; 462.8
C-H: C=C[C](NC(C)=O)OC(=O)CC(=O)O + [H]; 359.2
N-H: C=CC([N]C(C)=O)OC(=O)CC(=O)O + [H]; 457.4
C-H: [CH2]C(=O)NC(C=C)OC(=O)CC(=O)O + [H]; 412.1
C-H: C=CC(NC(C)=O)OC(=O)[CH]C(=O)O + [H]; 389.4
O-H: C=CC(NC(C)=O)OC(=O)CC([O])=O + [H]; 462.4

N#Cc1nc(C(N)=O)co1

C-C: [C]#N + NC(=O)c1co[c]n1; 555.5
C-C: N#Cc1n[c]co1 + N[C]=O; 460.5
C-N: N#Cc1nc([C]=O)co1 + [NH2]; 438.2
N-H: N#Cc1nc(C([NH])=O)co1 + [H]; 487.7
C-H: N#Cc1nc(C(N)=O)[c]o1 + [H]; 517.8

O=Cc1cnccc1F

C-C: [CH]=O + Fc1[c]cncc1; 413.2
C-F: O=Cc1[c]ccnc1 + [F]; 523.3
C-H: O=[C]c1cnccc1F + [H]; 382.2
C-H: O=Cc1[c]nccc1F + [H]; 456.7
C-H: O=Cc1cn[c]cc1F + [H]; 452.5
C-H: O=Cc1cnc[c]c1F + [H]; 485.4

CC(=O)C(C)(N)O

C-C: [CH3] + CC(N)(O)[C]=O; 366.6
C-C: C[C]=O + C[C](N)O; 335.8
C-C: CC(=O)[C](N)O + [CH3]; 282.9
C-N: C[C](O)C(C)=O + [NH2]; 301.1
C-O: C[C](N)C(C)=O + [OH]; 333.4
C-H: [CH2]C(=O)C(C)(N)O + [H]; 400.1
C-H: [CH2]C(N)(O)C(C)=O + [H]; 428.5
N-H: CC(=O)C(C)([NH])O + [H]; 426.2

FC(F)C1CCC(OC(F)(F)F)C1

C-F: [F] + F[CH]C1CCC(OC(F)(F)F)C1; 508.9
C-C: F[CH]F + FC(F)(F)OC1C[CH]CC1; 390.0
C-O: FC(F)C1C[CH]CC1 + [O]C(F)(F)F; 410.4
C-O: [O]C1CCC(C(F)F)C1 + F[C](F)F; 437.5
C-F: F[C](F)OC1CCC(C(F)F)C1 + [F]; 533.9
C-H: F[C](F)C1CCC(OC(F)(F)F)C1 + [H]; 424.6
C-H: FC(F)[C]1CCC(OC(F)(F)F)C1 + [H]; 410.1
C-H: FC(F)C1[CH]CC(OC(F)(F)F)C1 + [H]; 409.4
C-H: FC(F)C1C[CH]C(OC(F)(F)F)C1 + [H]; 411.4
C-H: FC(F)C1CC[C](OC(F)(F)F)C1 + [H]; 413.0
C-H: FC(F)C1[CH]C(OC(F)(F)F)CC1 + [H]; 413.5